# Bonds broken and formed (computed, isolated molecules, 298.15 K, bond dissociation enthalpies in kJ/mol, machine-learned potential, ±2 kJ/mol)

CC(C)(C)c1cc([N+](=O)[O-])ccn1 + methane, C → neopentane, CC(C)(C)C + O=[N+]([O-])c1ccncc1; broken C-C in CC(C)(C)c1cc([N+](=O)[O-])ccn1 409.6, C-H in methane, C 438.0; formed C-C in neopentane, CC(C)(C)C 366.4, C-H in O=[N+]([O-])c1ccncc1 453.8; ΔH 847.6 - 820.2 = 27.4 kJ/mol